## Calculated proton affinities (gas phase, 298.15 K, ±2 kJ/mol)

### OC1CCN(Cc2ccccc2)C1

ion formed: atom | proton affinity (kJ/mol)
OC1CC[NH+](Cc2ccccc2)C1: N | 983

### OC1CCN(O)C1

OC1CC[NH+](O)C1: N | 924
ON1CCC([OH2+])C1: O | 840
OC1CCN([OH2+])C1: O | 839